One bond to hydrogen stretched or pressed: calculated positions (bohr) and forces (hartree/bohr, ±0.00018); atoms in the order of the SMILES, hydrogens last

molecule                            bond     relaxed length (bohr)  length (bohr)  force on H, away from its neighbour (hartree/bohr)  energy above the relaxed shape (hartree)
Cc1ccc([C@H]2C[C@H]2B(O)O)cc1       C1–H16   2.060                  2.678          -0.0850                                             0.0357
COC(=O)/C=C\c1ccc([N+](=O)[O-])cc1  C14–H23  2.036                  1.792          0.1330                                              0.0144
CC(=O)O[C@H](S)CN                   C1–H11   2.053                  2.669          -0.0896                                             0.0372
C=C/C=C(/Oc1ccccc1)C(=O)N(C)C       C16–H31  2.063                  2.476          -0.0744                                             0.0189
C=CCCC([SiH3])(OC)OC                C1–H11   2.042                  2.654          -0.0930                                             0.0385
O=CC[C@H](C(=O)O)c1ccco1            C4–H16   2.057                  1.893          0.0725                                              0.0055

Cc1ccc([C@H]2C[C@H]2B(O)O)cc1

{"atoms": ["C", "C", "C", "C", "C", "C", "C", "C", "B", "O", "O", "C", "C", "H", "H", "H", "H", "H", "H", "H", "H", "H", "H", "H", "H", "H"],
 "positions": [[-1.459, 6.474, -3.649], [-1.009, 4.317, -1.856], [-2.959, 2.698, -1.154], [-2.546, 0.722, 0.532], [-0.161, 0.301, 1.552], [0.37, -1.8, 3.354], [-1.194, -4.129, 3.487], [1.458, -4.325, 2.427], [1.839, -4.757, -0.453], [4.133, -5.362, -1.496], [-0.17, -4.529, -2.043], [1.796, 1.929, 0.855], [1.381, 3.902, -0.821], [-3.204, 6.204, -4.705], [0.087, 6.653, -4.996], [-1.653, 8.796, -2.33], [-4.827, 2.978, -1.939], [-4.094, -0.511, 1.037], [1.177, -1.18, 5.129], [-1.549, -4.939, 5.325], [-2.702, -4.345, 2.129], [2.857, -5.122, 3.691], [5.457, -5.466, -0.271], [0.319, -4.728, -3.777], [3.67, 1.626, 1.623], [2.933, 5.13, -1.343]],
 "forces": [[-0.0045, 0.0555, 0.0365], [-0.0009, 0.0069, 0.0004], [-0.0007, 0.0001, -0.0001], [0.0001, 0.0, -0.0007], [0.0, -0.0007, 0.0007], [-0.0002, 0.0006, -0.0004], [0.0001, -0.0001, 0.0], [-0.0002, 0.0001, -0.0001], [0.0001, 0.0001, -0.0004], [-0.0005, 0.0, 0.0001], [0.0002, -0.0001, 0.0003], [0.0004, 0.0002, -0.0008], [0.001, -0.0008, 0.0003], [-0.0009, 0.0051, 0.0032], [0.0002, 0.0056, 0.0033], [0.006, -0.0732, -0.0428], [0.0, 0.0002, 0.0003], [-0.0001, -0.0001, 0.0001], [-0.0001, 0.0, -0.0001], [0.0, 0.0, -0.0001], [0.0001, 0.0, 0.0001], [0.0, 0.0, 0.0002], [0.0002, 0.0001, 0.0], [0.0001, -0.0001, -0.0001], [-0.0001, 0.0001, -0.0001], [-0.0002, 0.0003, 0.0002]]}

COC(=O)/C=C\c1ccc([N+](=O)[O-])cc1

{"atoms": ["C", "O", "C", "O", "C", "C", "C", "C", "C", "C", "N", "O", "O", "C", "C", "H", "H", "H", "H", "H", "H", "H", "H", "H"],
 "positions": [[2.439, 6.289, -5.605], [1.716, 6.353, -3.001], [1.11, 4.085, -2.026], [1.175, 2.155, -3.236], [0.337, 4.399, 0.639], [-0.442, 2.606, 2.255], [-0.627, -0.155, 1.997], [-2.623, -1.353, 3.256], [-2.926, -3.953, 3.156], [-1.159, -5.352, 1.822], [-1.443, -8.108, 1.715], [0.154, -9.305, 0.556], [-3.263, -9.039, 2.796], [0.878, -4.239, 0.607], [1.131, -1.633, 0.691], [2.861, 8.228, -6.108], [4.091, 5.095, -5.858], [0.9, 5.558, -6.753], [0.308, 6.339, 1.278], [-1.099, 3.299, 4.068], [-3.962, -0.227, 4.311], [-4.47, -4.894, 4.093], [2.058, -5.266, -0.267], [2.695, -0.747, -0.261]],
 "forces": [[0.0003, -0.0001, -0.0005], [-0.0002, 0.0001, 0.0004], [0.0, 0.0007, 0.0001], [0.0, -0.001, -0.0005], [0.0001, 0.0009, 0.0003], [0.0001, -0.0007, -0.0003], [-0.0003, -0.0001, 0.0002], [0.001, -0.0005, -0.0007], [-0.0001, -0.0002, 0.0001], [-0.0014, 0.0023, 0.0011], [-0.0018, 0.0003, 0.0014], [0.0012, 0.0002, -0.0008], [0.0009, 0.0003, -0.0005], [-0.0859, 0.0724, 0.063], [-0.0016, 0.0007, 0.0012], [0.0, 0.0001, 0.0001], [-0.0002, 0.0001, 0.0], [0.0001, -0.0001, 0.0001], [0.0, -0.0002, -0.0002], [-0.0001, 0.0003, 0.0004], [-0.0003, 0.0002, 0.0002], [-0.0001, 0.0, 0.0], [0.0881, -0.0755, -0.065], [0.0003, -0.0001, -0.0002]]}

CC(=O)O[C@H](S)CN

{"atoms": ["C", "C", "O", "O", "C", "S", "C", "N", "H", "H", "H", "H", "H", "H", "H", "H", "H"],
 "positions": [[5.173, -0.42, 0.673], [2.823, -1.074, -0.762], [2.744, -2.197, -2.741], [0.749, -0.215, 0.445], [-1.615, -0.655, -0.806], [-2.092, 1.462, -3.448], [-3.662, -0.237, 1.169], [-3.848, 2.3, 2.193], [6.778, -1.367, -0.179], [5.451, 1.618, 0.598], [4.918, -1.12, 3.236], [-1.636, -2.587, -1.51], [-0.556, 0.216, -5.018], [-3.29, -1.543, 2.717], [-5.471, -0.756, 0.335], [-4.383, 3.545, 0.845], [-2.144, 2.871, 2.843]],
 "forces": [[-0.0069, -0.0194, 0.0692], [-0.0027, -0.0019, 0.0072], [0.0019, 0.0006, 0.0], [-0.0005, 0.0003, -0.0007], [0.0002, -0.0005, -0.0004], [-0.0001, 0.0004, -0.0001], [0.0, 0.0007, -0.0001], [-0.0003, -0.0002, -0.0002], [0.0, -0.0022, 0.0048], [-0.0006, -0.0011, 0.0059], [0.0086, 0.0235, -0.086], [0.0, 0.0003, 0.0001], [0.0, -0.0001, -0.0001], [0.0001, -0.0002, 0.0003], [0.0001, -0.0001, 0.0], [0.0001, -0.0002, 0.0002], [0.0001, 0.0001, 0.0]]}

C=C/C=C(/Oc1ccccc1)C(=O)N(C)C

{"atoms": ["C", "C", "C", "C", "O", "C", "C", "C", "C", "C", "C", "C", "O", "N", "C", "C", "H", "H", "H", "H", "H", "H", "H", "H", "H", "H", "H", "H", "H", "H", "H"],
 "positions": [[4.404, -4.935, 6.384], [2.705, -4.081, 4.713], [2.996, -1.671, 3.447], [1.345, -0.67, 1.806], [1.783, 1.739, 0.917], [1.512, 2.137, -1.641], [1.028, 4.613, -2.379], [0.79, 5.173, -4.931], [1.019, 3.272, -6.736], [1.512, 0.81, -5.968], [1.775, 0.221, -3.416], [-1.036, -1.975, 0.96], [-0.969, -4.169, 0.228], [-3.181, -0.577, 0.996], [-5.452, -1.611, -0.128], [-3.454, 1.834, 2.264], [6.069, -3.844, 6.852], [4.168, -6.74, 7.306], [1.068, -5.208, 4.24], [4.659, -0.555, 3.881], [0.858, 6.06, -0.948], [0.419, 7.097, -5.51], [0.826, 3.71, -8.72], [1.706, -0.675, -7.356], [2.171, -1.694, -2.826], [-6.807, -2.155, 1.33], [-6.317, -0.191, -1.343], [-4.948, -3.265, -1.228], [-1.888, 2.166, 3.543], [-5.198, 1.804, 3.362], [-3.575, 3.694, 0.634]],
 "forces": [[-0.0001, 0.0002, -0.0002], [0.0002, -0.0005, 0.0006], [0.0001, 0.0005, -0.0003], [0.0004, -0.0001, 0.0], [0.0, -0.0001, 0.0002], [-0.0002, 0.0004, -0.0003], [0.0, 0.0004, -0.0003], [0.0, -0.0001, 0.0005], [0.0003, -0.0003, 0.0001], [-0.0003, 0.0004, 0.0003], [0.0, -0.0005, -0.0003], [0.0018, 0.0, -0.0007], [-0.0003, 0.0005, 0.0005], [-0.0026, 0.0063, 0.0016], [-0.0004, -0.0004, 0.0], [-0.0025, 0.043, -0.0444], [0.0, 0.0, 0.0001], [0.0, 0.0, -0.0001], [-0.0001, -0.0001, -0.0001], [-0.0002, -0.0002, 0.0], [0.0, -0.0002, -0.0001], [0.0, -0.0002, 0.0001], [0.0, 0.0, -0.0002], [0.0001, -0.0002, -0.0001], [0.0, 0.0002, -0.0001], [0.0003, 0.0001, -0.0004], [0.0002, 0.0003, 0.0001], [-0.0001, 0.0, 0.0001], [0.0005, 0.0028, -0.0029], [-0.0005, 0.0029, -0.0035], [0.0033, -0.0553, 0.0496]]}

C=CCCC([SiH3])(OC)OC

{"atoms": ["C", "C", "C", "C", "C", "Si", "O", "C", "O", "C", "H", "H", "H", "H", "H", "H", "H", "H", "H", "H", "H", "H", "H", "H", "H", "H"],
 "positions": [[-1.347, -2.327, 7.177], [0.078, -2.533, 5.11], [-0.804, -1.922, 2.496], [0.709, 0.258, 1.353], [0.024, 0.818, -1.387], [-3.505, 1.565, -1.796], [0.885, -1.305, -2.767], [0.29, -1.241, -5.374], [1.175, 3.074, -2.272], [3.844, 3.2, -1.997], [-0.397, -2.909, 9.586], [-3.293, -1.709, 7.058], [2.023, -3.153, 5.294], [-2.815, -1.455, 2.557], [-0.591, -3.57, 1.275], [2.718, -0.213, 1.428], [0.421, 1.973, 2.465], [-5.001, -0.79, -1.867], [-4.306, 3.092, 0.396], [-3.923, 2.995, -4.148], [-1.747, -1.396, -5.684], [0.973, 0.491, -6.257], [1.212, -2.862, -6.229], [4.385, 3.581, -0.046], [4.47, 4.752, -3.184], [4.735, 1.451, -2.627]],
 "forces": [[0.0312, -0.0182, 0.071], [0.0037, -0.0022, 0.0079], [-0.0015, 0.0011, -0.0003], [0.0002, 0.0005, 0.0006], [0.0001, -0.0004, -0.0005], [-0.0003, 0.0003, -0.0001], [-0.0001, 0.0002, 0.0005], [0.0004, 0.0004, -0.0002], [-0.0002, 0.0001, 0.0002], [0.0, -0.0007, -0.0003], [-0.0334, 0.0204, -0.0844], [0.0001, -0.0007, 0.0057], [0.0001, 0.0, -0.0004], [-0.0002, 0.0, -0.0003], [-0.0001, -0.0004, 0.0003], [0.0, -0.0001, 0.0001], [-0.0001, -0.0003, -0.0002], [0.0, -0.0001, 0.0001], [0.0002, -0.0001, -0.0001], [0.0, -0.0001, 0.0001], [-0.0004, -0.0001, 0.0], [0.0, -0.0001, 0.0], [0.0, -0.0002, 0.0], [0.0001, 0.0001, 0.0003], [0.0001, 0.0002, 0.0], [-0.0001, 0.0003, 0.0001]]}

O=CC[C@H](C(=O)O)c1ccco1

{"atoms": ["O", "C", "C", "C", "C", "O", "O", "C", "C", "C", "C", "O", "H", "H", "H", "H", "H", "H", "H", "H"],
 "positions": [[-2.553, 0.829, 5.901], [-0.967, 2.274, 5.131], [0.099, 2.188, 2.5], [-0.849, -0.085, 1.018], [0.147, -2.499, 2.212], [1.948, -2.63, 3.588], [-1.211, -4.518, 1.491], [-0.097, 0.02, -1.691], [-1.407, -0.184, -3.885], [0.412, 0.041, -5.88], [2.676, 0.359, -4.736], [2.411, 0.354, -2.178], [-0.224, 3.788, 6.356], [-0.425, 3.943, 1.543], [2.157, 2.169, 2.624], [-2.739, -0.174, 1.085], [-0.44, -5.972, 2.28], [-3.411, -0.474, -4.056], [0.07, -0.027, -7.881], [4.569, 0.608, -5.427]],
 "forces": [[-0.0006, -0.0005, 0.0], [0.0006, 0.0005, -0.0006], [0.0012, 0.0, 0.0002], [0.0685, 0.0027, -0.0019], [0.0022, 0.0001, 0.0005], [-0.0002, -0.0002, 0.0], [-0.0003, -0.0003, -0.0003], [0.0015, 0.0001, -0.001], [0.0005, 0.0002, 0.0002], [-0.001, -0.0001, 0.0003], [0.0013, 0.0002, 0.0001], [-0.0003, -0.0002, -0.0003], [0.0, 0.0, 0.0001], [0.0, 0.0001, 0.0], [-0.0003, 0.0003, 0.0], [-0.0724, -0.0031, 0.0025], [-0.0002, 0.0004, 0.0001], [-0.0002, -0.0001, 0.0], [0.0001, 0.0, -0.0001], [-0.0006, 0.0, 0.0001]]}